**Tautomers (computed, gas phase, 298.15 K, ±0.02 eV)**

{"tautomer_a": "NC(O)=CC=CC=CC(=O)O", "tautomer_b": "NC(=O)C=CC=CCC(=O)O", "delta_h_a_to_b_ev": -0.646, "delta_g_a_to_b_ev": -0.667}
{"tautomer_a": "NC(=O)CC=CC=CC(=O)O", "tautomer_b": "NC(=O)C=CC=CCC(=O)O", "delta_h_a_to_b_ev": 0.033, "delta_g_a_to_b_ev": 0.022}
{"tautomer_a": "N=C(O)C=CC=CC=C(O)O", "tautomer_b": "NC(=O)C=CC=CCC(=O)O", "delta_h_a_to_b_ev": -1.303, "delta_g_a_to_b_ev": -1.332}
{"tautomer_a": "N=C(O)CC=CC=CC(=O)O", "tautomer_b": "NC(=O)C=CC=CCC(=O)O", "delta_h_a_to_b_ev": -0.452, "delta_g_a_to_b_ev": -0.483}
{"tautomer_a": "C=C(O)NCNS(=O)(=O)CS", "tautomer_b": "CC(=O)NCNS(=O)(=O)CS", "delta_h_a_to_b_ev": -1.113, "delta_g_a_to_b_ev": -1.144}
{"tautomer_a": "CC(O)=NCNS(=O)(=O)CS", "tautomer_b": "CC(=O)NCNS(=O)(=O)CS", "delta_h_a_to_b_ev": -0.661, "delta_g_a_to_b_ev": -0.661}
{"tautomer_a": "N#CC1C=C(O)N(c2ccccc2)CC1", "tautomer_b": "N#CC1CCN(c2ccccc2)C(=O)C1", "delta_h_a_to_b_ev": -0.804, "delta_g_a_to_b_ev": -0.806}
{"tautomer_a": "OC=CC=CC=C1CCC1", "tautomer_b": "O=CC=CC=CC1CCC1", "delta_h_a_to_b_ev": -0.340, "delta_g_a_to_b_ev": -0.328}
{"tautomer_a": "O=CCC=CC=C1CCC1", "tautomer_b": "O=CC=CC=CC1CCC1", "delta_h_a_to_b_ev": -0.205, "delta_g_a_to_b_ev": -0.174}
{"tautomer_a": "NC(C(=O)OCF)=[N+]([O-])O", "tautomer_b": "NC(C(=O)OCF)[N+](=O)[O-]", "delta_h_a_to_b_ev": -0.211, "delta_g_a_to_b_ev": -0.248}
{"tautomer_a": "NC(=C(O)OCF)[N+](=O)[O-]", "tautomer_b": "NC(C(=O)OCF)[N+](=O)[O-]", "delta_h_a_to_b_ev": -0.593, "delta_g_a_to_b_ev": -0.622}
{"tautomer_a": "N=C(C(O)OCF)[N+](=O)[O-]", "tautomer_b": "NC(C(=O)OCF)[N+](=O)[O-]", "delta_h_a_to_b_ev": -0.844, "delta_g_a_to_b_ev": -0.864}
{"tautomer_a": "NC(O)=C1CC(N)CO1", "tautomer_b": "NC(=O)C1CC(N)CO1", "delta_h_a_to_b_ev": -1.119, "delta_g_a_to_b_ev": -1.081}
{"tautomer_a": "N=C(O)C1CC(N)CO1", "tautomer_b": "NC(=O)C1CC(N)CO1", "delta_h_a_to_b_ev": -0.569, "delta_g_a_to_b_ev": -0.557}
{"tautomer_a": "CCC=C(O)N(C)C", "tautomer_b": "CCCC(=O)N(C)C", "delta_h_a_to_b_ev": -1.018, "delta_g_a_to_b_ev": -1.052}